Conformers, calculated (isolated molecules, atoms numbered as in the SMILES, hydrogens last, machine-learned potential, ±0.4 kJ/mol):

O=C(N[C@H]1CCOC1)N[C@H]1NCC[C@H]2SCC[C@H]12:

conformer: shape, ΔE (kJ/mol)
1: O1-C2-N3-C4 5°; C2-N3-C4-C5 169°; O1-C2-N9-C10 153°; C2-N9-C10-N11 76°; N9 on C10 equatorial; S15 on C14 equatorial; C17 on C18 equatorial; hydrogen bond N3-H···N11 2.10 Å, 0.0
2: O1-C2-N3-C4 0°; C2-N3-C4-C5 172°; O1-C2-N9-C10 150°; C2-N9-C10-N11 77°; N9 on C10 equatorial; S15 on C14 equatorial; C17 on C18 equatorial; hydrogen bond N3-H···N11 2.09 Å, 0.7
3: O1-C2-N3-C4 5°; C2-N3-C4-C5 -56°; O1-C2-N9-C10 153°; C2-N9-C10-N11 76°; N9 on C10 equatorial; S15 on C14 equatorial; C17 on C18 equatorial; hydrogen bond N3-H···N11 2.09 Å, 2.5
4: O1-C2-N3-C4 7°; C2-N3-C4-C5 -56°; O1-C2-N9-C10 155°; C2-N9-C10-N11 75°; N9 on C10 equatorial; S15 on C14 equatorial; C17 on C18 equatorial; hydrogen bond N3-H···N11 2.08 Å, 2.5
5: O1-C2-N3-C4 -12°; C2-N3-C4-C5 170°; O1-C2-N9-C10 -10°; C2-N9-C10-N11 -59°; N9 on C10 equatorial; S15 on C14 equatorial; C17 on C18 equatorial, 7.9

O=C(N[C@H]1CCOC1)N[C@H]1NCC[C@H]2SCC[C@@H]12:

1: O1-C2-N3-C4 166°; C2-N3-C4-C5 -50°; O1-C2-N9-C10 6°; C2-N9-C10-N11 67°; N9 on C10 equatorial; S15 on C14 equatorial; C17 on C18 axial; hydrogen bond N9-H···O7 1.98 Å, 0.0
2: O1-C2-N3-C4 7°; C2-N3-C4-C5 173°; O1-C2-N9-C10 155°; C2-N9-C10-N11 74°; N9 on C10 equatorial; S15 on C14 equatorial; C17 on C18 axial; hydrogen bond N3-H···N11 2.08 Å, 1.8
3: O1-C2-N3-C4 5°; C2-N3-C4-C5 -56°; O1-C2-N9-C10 152°; C2-N9-C10-N11 75°; N9 on C10 equatorial; S15 on C14 equatorial; C17 on C18 axial; hydrogen bond N3-H···N11 2.07 Å, 3.7
4: O1-C2-N3-C4 8°; C2-N3-C4-C5 170°; O1-C2-N9-C10 9°; C2-N9-C10-N11 71°; N9 on C10 equatorial; S15 on C14 equatorial; C17 on C18 axial, 5.2
5: O1-C2-N3-C4 14°; C2-N3-C4-C5 75°; O1-C2-N9-C10 -13°; C2-N9-C10-N11 166°; N9 on C10 equatorial; S15 on C14 equatorial; C17 on C18 axial, 6.0

O=C(N[C@H]1CCOC1)N[C@H]1NCC[C@@H]2SCC[C@@H]12:

1: O1-C2-N3-C4 161°; C2-N3-C4-C5 -52°; O1-C2-N9-C10 -5°; C2-N9-C10-N11 143°; N9 on C10 axial; S15 on C14 equatorial; C17 on C18 equatorial; hydrogen bond N9-H···O7 1.95 Å, 0.0
2: O1-C2-N3-C4 7°; C2-N3-C4-C5 170°; O1-C2-N9-C10 155°; C2-N9-C10-N11 73°; N9 on C10 axial; S15 on C14 equatorial; C17 on C18 equatorial; hydrogen bond N3-H···N11 2.07 Å, 0.4
3: O1-C2-N3-C4 11°; C2-N3-C4-C5 169°; O1-C2-N9-C10 14°; C2-N9-C10-N11 145°; N9 on C10 axial; S15 on C14 equatorial; C17 on C18 equatorial, 12.5
4: O1-C2-N3-C4 11°; C2-N3-C4-C5 76°; O1-C2-N9-C10 13°; C2-N9-C10-N11 144°; N9 on C10 axial; S15 on C14 equatorial; C17 on C18 equatorial, 14.3
5: O1-C2-N3-C4 9°; C2-N3-C4-C5 -58°; O1-C2-N9-C10 12°; C2-N9-C10-N11 144°; N9 on C10 axial; S15 on C14 equatorial; C17 on C18 equatorial, 14.5

O=C(N[C@H]1CCOC1)c1cnsc1:

1: O1-C2-N3-C4 7°; C2-N3-C4-C5 80°; O1-C2-C9-C10 -12°, 0.0
2: O1-C2-N3-C4 -7°; C2-N3-C4-C5 167°; O1-C2-C9-C10 -174°, 1.3
3: O1-C2-N3-C4 4°; C2-N3-C4-C5 81°; O1-C2-C9-C10 168°, 6.6
4: O1-C2-N3-C4 1°; C2-N3-C4-C5 -53°; O1-C2-C9-C10 -11°, 7.4

O=C(N[C@H]1CCO[C@]2(O)CCC[C@@H]12)c1ccnnc1C(F)(F)F:

1: O1-C2-N3-C4 -1°; C2-N3-C4-C5 85°; O7-C8-O9-H30 -65°; O1-C2-C14-C15 -45°; N18-C19-C20-F21 -102°; N3 on C4 axial; O9 on C8 axial; C10 on C8 equatorial; C12 on C13 equatorial; hydrogen bond N3-H···O9 2.03 Å, 0.0
2: O1-C2-N3-C4 7°; C2-N3-C4-C5 77°; O7-C8-O9-H30 -60°; O1-C2-C14-C15 110°; N18-C19-C20-F21 -96°; N3 on C4 axial; O9 on C8 axial; C10 on C8 equatorial; C12 on C13 equatorial; hydrogen bond N3-H···O9 2.01 Å, 3.8
3: O1-C2-N3-C4 5°; C2-N3-C4-C5 112°; O7-C8-O9-H30 -53°; O1-C2-C14-C15 45°; N18-C19-C20-F21 -17°; hydrogen bond N3-H···O9 2.20 Å, 18.5
4: O1-C2-N3-C4 3°; C2-N3-C4-C5 122°; O7-C8-O9-H30 -54°; O1-C2-C14-C15 48°; N18-C19-C20-F21 -18°; hydrogen bond N3-H···O9 2.21 Å, 18.5
5: O1-C2-N3-C4 5°; C2-N3-C4-C5 95°; O7-C8-O9-H30 -58°; O1-C2-C14-C15 -47°; N18-C19-C20-F21 138°; hydrogen bond N3-H···O9 2.22 Å, 20.6

O=C(N[C@H]1CCO[C@@]2(O)CCC[C@H]12)c1ccnnc1C(F)(F)F:

1: O1-C2-N3-C4 -3°; C2-N3-C4-C5 86°; O7-C8-O9-H30 66°; O1-C2-C14-C15 -39°; N18-C19-C20-F21 -105°; N3 on C4 equatorial; O9 on C8 axial; C10 on C8 equatorial; C12 on C13 equatorial, 0.0
2: O1-C2-N3-C4 -7°; C2-N3-C4-C5 154°; O7-C8-O9-H30 67°; O1-C2-C14-C15 -43°; N18-C19-C20-F21 17°; N3 on C4 equatorial; O9 on C8 axial; C10 on C8 equatorial; C12 on C13 equatorial, 0.3
3: O1-C2-N3-C4 -5°; C2-N3-C4-C5 -63°; O7-C8-O9-H30 65°; O1-C2-C14-C15 -46°; N18-C19-C20-F21 -103°; N3 on C4 equatorial; O9 on C8 axial; C10 on C8 equatorial; C12 on C13 equatorial, 4.2
4: O1-C2-N3-C4 -4°; C2-N3-C4-C5 132°; O7-C8-O9-H30 67°; O1-C2-C14-C15 -115°; N18-C19-C20-F21 -144°; N3 on C4 equatorial; O9 on C8 axial; C10 on C8 equatorial; C12 on C13 equatorial, 9.1
5: O1-C2-N3-C4 3°; C2-N3-C4-C5 -64°; O7-C8-O9-H30 65°; O1-C2-C14-C15 116°; N18-C19-C20-F21 -95°; N3 on C4 equatorial; O9 on C8 axial; C10 on C8 equatorial; C12 on C13 equatorial, 10.5